Proton affinities (calculated, isolated molecules, 298.15 K, from a machine-learned potential, ±2 kJ/mol)

NCc1cccc(Oc2csnn2)c1

ion formed: atom; proton affinity (kJ/mol)
[NH3+]Cc1cccc(Oc2csnn2)c1: N; 936
NCc1cccc(Oc2csn[nH+]2)c1: N; 905
NCc1cccc(Oc2cs[nH+]n2)c1: N; 873
NCc1cccc([OH+]c2csnn2)c1: O; 761

c1cc(-c2cnc[nH]2)ccn1

c1ncc(-c2cc[nH+]cc2)[nH]1: N; 949
c1cc(-c2c[nH+]c[nH]2)ccn1: N; 938

CC(=O)N1CC(C(N)=O)CC1=O

CC(=[OH+])N1CC(C(N)=O)CC1=O: O; 902
CC(=O)N1CC(C(N)=O)CC1=[OH+]: O; 896
CC(=O)N1CC(C(N)=[OH+])CC1=O: O; 870